**Computed geometry (isolated molecules, Å, at the energy minimum)**

24
C7H14N2O
N -1.689 -0.801 -1.109
C -0.488 -0.870 -1.962
H -0.458 0.011 -2.599
C -0.484 1.896 1.071
H -1.011 1.684 2.015
H -2.013 -1.740 -0.913
H 1.448 1.955 2.028
H 0.637 -0.293 2.403
H 1.406 -0.059 -1.244
C 1.017 -0.066 1.403
H 2.043 -0.434 1.366
H 1.991 -2.114 -1.929
C 0.962 1.444 1.195
H 1.489 1.726 0.282
H -0.538 2.970 0.899
H -0.520 -1.757 -2.591
H 0.029 -1.847 0.706
H -1.918 -0.466 0.951
H -2.002 1.595 -0.285
O 1.493 -2.118 -1.110
N -1.091 1.216 -0.066
C 0.747 -0.904 -1.033
C 0.168 -0.812 0.379
C -1.219 -0.215 0.141

Structure: O[C@H]1CN[C@@H]2NCCC[C@@H]21

47
C16H25FN2O2S
C -2.256 -0.066 -2.241
H 0.691 4.824 0.753
H -2.673 0.025 -0.133
O -2.241 -3.873 1.243
H 0.082 -0.962 -0.924
H -0.278 2.233 1.507
C -0.460 -0.829 1.124
C -1.248 -2.539 -0.516
H 2.186 2.442 -0.010
H 0.183 -2.191 -2.846
C -1.681 -2.851 -1.957
H -1.580 -3.930 -2.102
C 3.713 1.779 1.971
N -0.129 -3.425 -0.144
H 1.820 1.932 2.944
C 1.610 2.038 0.831
C -1.798 0.020 -0.781
H -1.545 -0.436 -4.223
C 0.690 4.045 1.513
N 0.339 2.744 0.886
H -2.524 0.936 -2.580
C -2.447 -2.868 0.394
C 2.346 2.407 2.109
H 1.538 0.216 -0.328
H -1.064 -2.618 -3.987
F -0.038 0.118 -3.048
C 1.631 0.519 0.712
H -0.067 4.308 2.251
H 0.581 -2.920 0.373
H -1.154 -1.216 1.864
C 2.109 3.909 2.153
H 4.344 2.341 1.284
H -1.330 -4.176 1.040
C -0.889 -2.116 -3.035
H 2.152 4.332 3.154
H -2.742 -2.633 -2.059
O -3.489 -2.269 0.334
S 3.352 0.117 1.255
C -1.223 -0.622 -3.199
C 0.608 -0.156 1.568
H 2.849 4.423 1.538
H 0.741 -0.052 2.639
H -1.277 0.967 -0.633
H 0.309 -3.827 -0.960
H 4.240 1.634 2.910
H -3.159 -0.670 -2.326
C -0.819 -1.067 -0.318

Structure: N[C@]1(C(=O)O)CC[C@H](F)CC[C@H]1/C=C\[C@@H]1SC[C@H]2CCN[C@@H]21

47
C16H25FN2O2S
C -0.933 -1.935 1.181
S 1.442 3.216 0.556
C 2.285 -2.222 1.743
C 0.261 1.826 0.233
C -0.506 1.507 1.472
H 0.126 -1.446 2.913
H -1.168 -3.892 0.398
H -0.163 -3.810 1.823
C -1.433 2.160 -3.096
H 3.334 -1.994 1.928
H 2.000 -0.096 1.877
H 0.883 -4.414 -0.509
H 1.552 -0.768 0.326
H 0.821 0.975 -0.134
O -0.491 -0.923 -0.964
C -1.439 -1.201 -0.068
H -1.061 1.476 -3.858
H -0.032 3.622 -3.948
C 1.129 4.085 -1.037
C 0.877 -3.433 -0.033
C -0.356 -3.326 0.862
H -1.140 4.296 -2.749
H 1.081 2.288 -2.188
C 0.378 3.061 -1.858
H -2.652 -1.356 2.093
H -2.263 1.300 -1.383
H 2.991 -3.153 -0.071
H 0.830 -2.700 -0.834
H -1.086 2.344 1.851
C -0.584 0.356 2.151
C 0.069 -0.989 1.922
C 2.209 -3.299 0.676
N -1.343 1.492 -1.761
H 0.525 4.974 -0.855
C -0.545 3.420 -3.010
H -2.614 -2.923 1.746
H 2.082 4.378 -1.469
H -0.814 -0.138 -1.499
H -1.233 3.180 -0.465
C -0.586 2.402 -0.895
H -2.465 2.404 -3.343
H -1.254 0.369 3.004
H 1.893 -2.650 2.668
C 1.512 -0.947 1.399
N -2.043 -2.166 2.103
F 2.507 -4.519 1.300
O -2.584 -0.827 -0.195

Structure: N[C@]1(C(=O)O)CC[C@H](F)CC[C@H]1/C=C\[C@@H]1SC[C@@H]2CCN[C@H]21